Relaxed molecules, calculated positions (Å). Atoms in the order of the SMILES, hydrogens last

CSC[C@@H](CC=O)[C@H]1CO1

atom x y z
C1 -2.452 0.660 2.212
S2 -1.814 -0.255 0.802
C3 -0.192 0.549 0.699
C4 0.671 -0.032 -0.421
C5 0.923 -1.528 -0.279
C6 1.746 -1.908 0.917
O7 2.269 -1.120 1.669
C8 0.081 0.255 -1.775
C9 0.495 1.424 -2.547
O10 0.988 0.120 -2.873
H11 -2.512 1.723 1.986
H12 -3.451 0.284 2.417
H13 -1.825 0.502 3.087
H14 -0.347 1.615 0.521
H15 0.318 0.426 1.653
H16 1.638 0.477 -0.371
H17 -0.011 -2.095 -0.237
H18 1.459 -1.895 -1.161
H19 1.868 -2.994 1.078
H20 -0.904 -0.157 -1.969
H21 -0.177 1.853 -3.279
H22 1.234 2.094 -2.125

Angles: C1–S2–C3 98°, S2–C3–C4 112°, C3–C4–C5 113°, C3–C4–C8 111°, C5–C4–C8 110°, C4–C5–C6 114°, C5–C6–O7 125°, C4–C8–C9 121°, C4–C8–O10 115°, C9–C8–O10 59°, C8–C9–O10 59°, C8–O10–C9 61°

C4 [C@@H]: H16, C5, C8 clockwise seen from C3

N#CCC=C=CCCl

atom x y z
N1 -1.965 0.696 -2.031
C2 -1.372 -0.277 -1.832
C3 -0.619 -1.499 -1.563
C4 0.433 -1.315 -0.494
C5 0.703 -0.173 0.080
C6 0.936 0.983 0.643
C7 0.197 1.446 1.854
Cl8 1.325 1.688 3.226
H9 -1.323 -2.277 -1.260
H10 -0.157 -1.836 -2.492
H11 0.982 -2.205 -0.211
H12 1.683 1.647 0.228
H13 -0.543 0.717 2.170
H14 -0.279 2.405 1.683

Angles: N1–C2–C3 179°, C2–C3–C4 113°, C3–C4–C5 124°, C4–C5–C6 178°, C5–C6–C7 122°, C6–C7–Cl8 111°

CC#C[C@@H](F)CC(F)(F)F

atom x y z
C1 -0.443 3.178 -1.463
C2 -0.029 1.959 -0.778
C3 0.325 0.961 -0.201
C4 0.734 -0.260 0.484
F5 1.034 0.026 1.809
C6 -0.370 -1.304 0.444
C7 0.067 -2.664 0.924
F8 1.130 -3.106 0.238
F9 -0.916 -3.556 0.748
F10 0.393 -2.682 2.215
H11 0.077 3.279 -2.413
H12 -1.514 3.168 -1.655
H13 -0.214 4.049 -0.853
H14 1.645 -0.655 0.034
H15 -0.709 -1.422 -0.584
H16 -1.210 -0.973 1.052

Angles: C1–C2–C3 179°, C2–C3–C4 179°, C3–C4–F5 110°, C3–C4–C6 111°, F5–C4–C6 109°, C4–C6–C7 114°, C6–C7–F8 111°, C6–C7–F9 110°, C6–C7–F10 113°, F8–C7–F9 107°, F8–C7–F10 107°, F9–C7–F10 107°

C4 [C@@H]: H14, F5, C6 clockwise seen from C3